# Conformers (computed, isolated molecules, atoms numbered as in the SMILES, hydrogens last, machine-learned potential, ±0.004 eV)

## CC(=O)[C@H]1[C@H](Cc2ccccc2)CN[C@@H]1Cl

conformer	shape	ΔE (eV)
1	C1-C2-C4-C5 63°; C4-C5-C6-C7 65°; C5-C6-C7-C8 -99°	0.000
2	C1-C2-C4-C5 136°; C4-C5-C6-C7 54°; C5-C6-C7-C8 -115°	0.023
3	C1-C2-C4-C5 64°; C4-C5-C6-C7 -178°; C5-C6-C7-C8 -74°	0.050
4	C1-C2-C4-C5 -170°; C4-C5-C6-C7 180°; C5-C6-C7-C8 -72°	0.057
5	C1-C2-C4-C5 -89°; C4-C5-C6-C7 179°; C5-C6-C7-C8 -76°	0.079

## OCc1c(COc2ccnnc2)cnnc1O

conformer	shape	ΔE (eV)
1	H18-O1-C2-C3 -74°; O1-C2-C3-C4 -52°; C3-C4-C5-O6 -158°; C4-C5-O6-C7 -179°; C5-O6-C7-C8 1°	0.000
2	H18-O1-C2-C3 -171°; O1-C2-C3-C4 -69°; C3-C4-C5-O6 154°; C4-C5-O6-C7 -75°; C5-O6-C7-C8 0°	0.002
3	H18-O1-C2-C3 177°; O1-C2-C3-C4 -43°; C3-C4-C5-O6 -57°; C4-C5-O6-C7 172°; C5-O6-C7-C8 4°	0.019
4	H18-O1-C2-C3 72°; O1-C2-C3-C4 76°; C3-C4-C5-O6 76°; C4-C5-O6-C7 -178°; C5-O6-C7-C8 1°	0.021

## CO[C@H]1[C@H](CCO)CCC[C@@H]1OCC1CCSCC1

conformer	shape	ΔE (eV)
1	C1-O2-C3-C4 157°; C3-C4-C5-C6 55°; C4-C5-C6-O7 175°; C5-C6-O7-H29 74°; C10-C11-O12-C13 80°; O2 on C3 axial; C5 on C4 axial; O12 on C11 axial; C13 on C14 equatorial	0.000
2	C1-O2-C3-C4 73°; C3-C4-C5-C6 158°; C4-C5-C6-O7 177°; C5-C6-O7-H29 58°; C10-C11-O12-C13 158°; O2 on C3 axial; C5 on C4 axial; O12 on C11 axial; C13 on C14 equatorial	0.099
3	C1-O2-C3-C4 76°; C3-C4-C5-C6 162°; C4-C5-C6-O7 -176°; C5-C6-O7-H29 -176°; C10-C11-O12-C13 161°; O2 on C3 axial; C5 on C4 axial; O12 on C11 axial; C13 on C14 equatorial	0.102
4	C1-O2-C3-C4 82°; C3-C4-C5-C6 157°; C4-C5-C6-O7 -179°; C5-C6-O7-H29 -61°; C10-C11-O12-C13 78°; O2 on C3 axial; C5 on C4 axial; O12 on C11 axial; C13 on C14 equatorial	0.109
5	C1-O2-C3-C4 85°; C3-C4-C5-C6 77°; C4-C5-C6-O7 -68°; C5-C6-O7-H29 -172°; C10-C11-O12-C13 79°; O2 on C3 axial; C5 on C4 axial; O12 on C11 axial; C13 on C14 equatorial	0.111

## CO[C@H]1[C@@H](CCO)CCC[C@@H]1OCC1CCSCC1

conformer	shape	ΔE (eV)
1	C1-O2-C3-C4 136°; C3-C4-C5-C6 -163°; C4-C5-C6-O7 60°; C5-C6-O7-H29 58°; C10-C11-O12-C13 131°; O2 on C3 equatorial; C5 on C4 axial; O12 on C11 equatorial; C13 on C14 equatorial	0.000
2	C1-O2-C3-C4 67°; C3-C4-C5-C6 -160°; C4-C5-C6-O7 177°; C5-C6-O7-H29 60°; C10-C11-O12-C13 -71°; O2 on C3 equatorial; C5 on C4 axial; O12 on C11 equatorial; C13 on C14 equatorial	0.104
3	C1-O2-C3-C4 77°; C3-C4-C5-C6 53°; C4-C5-C6-O7 -179°; C5-C6-O7-H29 -61°; C10-C11-O12-C13 109°; O2 on C3 equatorial; C5 on C4 axial; O12 on C11 equatorial; C13 on C14 equatorial	0.140
4	C1-O2-C3-C4 150°; C3-C4-C5-C6 -178°; C4-C5-C6-O7 59°; C5-C6-O7-H29 -64°; C10-C11-O12-C13 -57°; O2 on C3 equatorial; C5 on C4 axial; O12 on C11 equatorial; C13 on C14 equatorial	0.170
5	C1-O2-C3-C4 -100°; C3-C4-C5-C6 179°; C4-C5-C6-O7 59°; C5-C6-O7-H29 -63°; C10-C11-O12-C13 81°; O2 on C3 equatorial; C5 on C4 axial; O12 on C11 equatorial; C13 on C14 equatorial	0.177